Conformers, computed (isolated molecules, atoms numbered as in the SMILES, hydrogens last, from a machine-learned potential, ±0.1 kcal/mol)

COC(=O)ONc1ccc2ncncc2n1

| conformer | shape | energy above the lowest (kcal/mol) |
| --- | --- | --- |
| 1 | C1-O2-C3-O4 1°; O2-C3-O5-N6 -177°; C3-O5-N6-C7 83°; O5-N6-C7-C8 33° | 0.00 |
| 2 | C1-O2-C3-O4 1°; O2-C3-O5-N6 172°; C3-O5-N6-C7 -72°; O5-N6-C7-C8 172° | 0.72 |
| 3 | C1-O2-C3-O4 -1°; O2-C3-O5-N6 175°; C3-O5-N6-C7 -138°; O5-N6-C7-C8 41° | 1.57 |

CC(C)c1cccc(Cl)n1

| conformer | shape | energy above the lowest (kcal/mol) |
| --- | --- | --- |
| 1 | C1-C2-C4-C5 119° | 0.00 |
| 2 | C1-C2-C4-C5 -61° | 1.04 |